Geometry and vibrations (calculated, isolated molecules, Å, at the energy minimum):

**CON1CC[C@@H](NC(C)=O)CC1=O, C8H14N2O3**

Frequencies (harmonic, cm-1): 36, 46, 58, 67, 112, 114, 154, 188, 196, 248, 329, 345, 356, 382, 413, 453, 487, 510, 572, 604, 623, 662, 714, 750, 878, 885, 927, 973, 1000, 1015, 1041, 1043, 1060, 1113, 1117, 1140, 1175, 1180, 1210, 1233, 1260, 1261, 1287, 1336, 1338, 1368, 1377, 1400, 1410, 1441, 1463, 1472, 1480, 1487, 1495, 1496, 1519, 1530, 1547, 1744, 1750, 3035, 3037, 3056, 3058, 3065, 3078, 3106, 3122, 3124, 3128, 3140, 3153, 3156, 3637
Zero-point energy: 597 kJ/mol
Entropy at 298.15 K (vibrations below 60 cm^-1 counted as 60): 490.7 J/(mol K)
Rotational constants (GHz): 1.551, 0.452, 0.440

27
CON1CC[C@@H](NC(C)=O)CC1=O C8H14N2O3
C 0.12 3.52 1.76
O 0.76 2.37 1.21
N -0.18 1.56 0.58
C 0.25 1.24 -0.77
C -0.72 0.31 -1.46
C -1.04 -0.89 -0.58
N 0.15 -1.66 -0.27
C 0.76 -2.43 -1.21
C 1.97 -3.20 -0.75
O 0.36 -2.48 -2.36
C -1.65 -0.39 0.72
C -0.79 0.64 1.42
O -0.71 0.71 2.63
H -0.40 4.08 0.97
H 0.92 4.12 2.18
H -0.58 3.22 2.54
H 1.25 0.79 -0.72
H 0.34 2.19 -1.31
H -1.65 0.84 -1.68
H -0.29 -0.02 -2.41
H -1.74 -1.54 -1.11
H 0.48 -1.70 0.68
H 1.86 -4.23 -1.06
H 2.85 -2.79 -1.25
H 2.12 -3.15 0.33
H -1.82 -1.19 1.43
H -2.62 0.07 0.50

**C[C@@H](CCC(C)(C)C)OO, C8H18O2**

Frequencies (harmonic, cm-1): 21, 71, 91, 122, 157, 204, 222, 235, 244, 271, 278, 287, 309, 336, 362, 408, 437, 461, 500, 550, 750, 769, 851, 914, 933, 943, 948, 953, 956, 959, 1036, 1042, 1078, 1114, 1134, 1152, 1224, 1240, 1291, 1292, 1307, 1344, 1360, 1377, 1381, 1401, 1402, 1408, 1420, 1430, 1478, 1487, 1491, 1493, 1495, 1498, 1511, 1514, 1515, 1525, 3013, 3021, 3024, 3028, 3031, 3039, 3043, 3068, 3090, 3097, 3098, 3101, 3103, 3106, 3108, 3119, 3133, 3788
Zero-point energy: 664 kJ/mol
Entropy at 298.15 K (vibrations below 60 cm^-1 counted as 60): 465.6 J/(mol K)
Rotational constants (GHz): 2.391, 0.577, 0.529

28
C[C@@H](CCC(C)(C)C)OO C8H18O2
C 0.78 -0.07 -3.31
C 0.47 0.69 -2.03
C 0.23 -0.23 -0.85
C -0.22 0.52 0.40
C -0.57 -0.36 1.61
C -1.76 -1.26 1.30
C -0.95 0.57 2.77
C 0.62 -1.21 2.04
O 1.57 1.52 -1.64
O 1.65 2.60 -2.60
H -0.07 -0.68 -3.59
H 0.99 0.62 -4.13
H 1.64 -0.72 -3.16
H -0.40 1.34 -2.18
H -0.53 -0.95 -1.15
H 1.15 -0.79 -0.66
H -1.09 1.13 0.15
H 0.57 1.22 0.69
H -2.62 -0.68 0.96
H -2.06 -1.82 2.19
H -1.52 -1.99 0.53
H -1.80 1.20 2.50
H -0.12 1.23 3.03
H -1.22 -0.00 3.65
H 0.39 -1.76 2.95
H 1.50 -0.58 2.23
H 0.89 -1.94 1.27
H 2.50 2.41 -3.00

**N#CC[SiH2][C@@H]1CO1, C4H7NOSi**

Frequencies (harmonic, cm-1): 42, 86, 126, 162, 237, 331, 365, 457, 568, 623, 679, 703, 782, 828, 886, 914, 959, 966, 986, 1094, 1174, 1176, 1185, 1199, 1262, 1356, 1443, 1538, 2263, 2269, 2288, 3060, 3113, 3115, 3120, 3215
Zero-point energy: 267 kJ/mol
Entropy at 298.15 K (vibrations below 60 cm^-1 counted as 60): 376.4 J/(mol K)
Rotational constants (GHz): 3.142, 1.660, 1.278

14
N#CC[SiH2][C@@H]1CO1 C4H7NOSi
N 2.06 -1.13 1.81
C 0.98 -0.73 1.74
C -0.37 -0.23 1.58
Si -1.12 -0.68 -0.10
C -0.30 0.34 -1.42
C 1.06 0.90 -1.26
O -0.08 1.72 -1.02
H -0.37 0.86 1.67
H -1.00 -0.63 2.37
H -2.55 -0.36 -0.04
H -0.94 -2.12 -0.35
H -0.65 0.25 -2.44
H 1.61 1.14 -2.16
H 1.65 0.66 -0.39